**Bond lengths and angles of COC(=O)NNc1cc(/C=C\c2[nH]cnc2C(F)(F)F)no1 (calculated, gas phase, atoms numbered as in the SMILES, hydrogens last)**

bond	length (Å)
C1-O2	1.435
O2-C3	1.336
C3=O4	1.204
C3-N5	1.379
N5-N6	1.389
N6-C7	1.383
C7:C8	1.355
C8:C9	1.424
C9-C10	1.457
C10=C11	1.351
C11-C12	1.443
C12:N13	1.374
N13:C14	1.348
C14:N15	1.316
N15:C16	1.362
C16-C17	1.490
C17-F18	1.343
C17-F19	1.337
C17-F20	1.334
C9:N21	1.317
N21:O22	1.399
O22:C7	1.335
C16:C12	1.388

angle	value (degrees)
C1-O2-C3	113.9
O2-C3-O4	126.2
O2-C3-N5	109.6
O4-C3-N5	124.1
C3-N5-N6	117.3
N5-N6-C7	113.2
N6-C7-C8	133.8
N6-C7-O22	114.8
C8-C7-O22	111.4
C7-C8-C9	103.2
C8-C9-C10	124.1
C8-C9-N21	111.2
C10-C9-N21	124.7
C9-C10-C11	132.2